Conformers (computed, gas phase, atoms numbered as in the SMILES, hydrogens last, machine-learned potential, ±0.1 kcal/mol):

COC(=O)c1cc(-c2ccc(N)cc2)n[nH]1

conformer  shape                                                                     ΔE (kcal/mol)
1          C1-O2-C3-O4 0°; O2-C3-C5-C6 0°; C6-C7-C8-C9 -175°; C10-C11-N12-H23 -157°  0.00
2          C1-O2-C3-O4 0°; O2-C3-C5-C6 -180°; C6-C7-C8-C9 1°; C10-C11-N12-H23 26°    0.86

CC(=O)Nc1nccc2n[nH]nc12

conformer  shape                                ΔE (kcal/mol)
1          C1-C2-N4-C5 0°; C2-N4-C5-N6 0°       0.00
2          C1-C2-N4-C5 -172°; C2-N4-C5-N6 135°  3.42
3          C1-C2-N4-C5 178°; C2-N4-C5-N6 -9°    4.73
4          C1-C2-N4-C5 0°; C2-N4-C5-N6 -180°    5.70

COCC[C@@H](C)OC(=O)CN

conformer  shape                                                                                      ΔE (kcal/mol)
1          C1-O2-C3-C4 -172°; O2-C3-C4-C5 75°; C3-C4-C5-C6 180°; C4-C5-O7-C8 89°; C5-O7-C8-O9 13°     0.00
2          C1-O2-C3-C4 179°; O2-C3-C4-C5 57°; C3-C4-C5-C6 61°; C4-C5-O7-C8 156°; C5-O7-C8-O9 0°       0.33
3          C1-O2-C3-C4 -179°; O2-C3-C4-C5 -176°; C3-C4-C5-C6 177°; C4-C5-O7-C8 156°; C5-O7-C8-O9 -1°  0.37
4          C1-O2-C3-C4 177°; O2-C3-C4-C5 -62°; C3-C4-C5-C6 177°; C4-C5-O7-C8 157°; C5-O7-C8-O9 -1°    0.67
5          C1-O2-C3-C4 180°; O2-C3-C4-C5 78°; C3-C4-C5-C6 -59°; C4-C5-O7-C8 154°; C5-O7-C8-O9 -1°     1.15

O=P(O)(O)OC1CCCC1

conformer  shape                                                                      ΔE (kcal/mol)
1          O1-P2-O3-H11 -14°; O1-P2-O4-H12 -26°; O1-P2-O5-C6 -58°; P2-O5-C6-C7 -165°  0.00
2          O1-P2-O3-H11 -17°; O1-P2-O4-H12 -26°; O1-P2-O5-C6 -56°; P2-O5-C6-C7 -106°  0.22
3          O1-P2-O3-H11 29°; O1-P2-O4-H12 27°; O1-P2-O5-C6 47°; P2-O5-C6-C7 -147°     0.26
4          O1-P2-O3-H11 -23°; O1-P2-O4-H12 -27°; O1-P2-O5-C6 -51°; P2-O5-C6-C7 -159°  1.06
5          O1-P2-O3-H11 179°; O1-P2-O4-H12 46°; O1-P2-O5-C6 30°; P2-O5-C6-C7 -173°    1.52

O/N=C(\NO)Sc1nnns1

conformer  shape                                                                                                                      ΔE (kcal/mol)
1          H12-O1-N2-C3 -175°; N2-C3-N4-O5 156°; C3-N4-O5-H14 122°; N2-C3-S6-C7 9°; C3-S6-C7-N8 177°                                  0.00
2          H12-O1-N2-C3 -177°; N2-C3-N4-O5 150°; C3-N4-O5-H14 97°; N2-C3-S6-C7 130°; C3-S6-C7-N8 40°; hydrogen bond O5-H···N8 1.99 Å  1.07
3          H12-O1-N2-C3 -175°; N2-C3-N4-O5 157°; C3-N4-O5-H14 119°; N2-C3-S6-C7 -108°; C3-S6-C7-N8 11°                                3.08

14
O/N=C(\NO)Sc1nnns1 conformer 1, 0.00 kcal/mol
O -0.2544 1.0531 -2.3853
N -0.1596 0.8194 -0.9947
C 0.2518 -0.3740 -0.7933
N 0.4814 -1.2908 -1.8101
O 1.4052 -2.2855 -1.4126
S 0.4793 -1.0075 0.8257
C -0.2332 0.2426 1.8042
N -0.2609 -0.0000 3.0956
N -0.8296 1.0257 3.7763
N -1.2193 2.0088 3.0586
S -0.9098 1.7631 1.4337
H -0.4935 1.9819 -2.4227
H 0.8283 -0.8330 -2.6445
H 0.9143 -3.1037 -1.5311

14
O/N=C(\NO)Sc1nnns1 conformer 2, 1.07 kcal/mol
O -1.9514 -1.3499 -2.2094
N -1.1613 -0.1841 -2.1036
C -0.3113 -0.3468 -1.1540
N -0.3015 -1.3950 -0.2644
O 0.9612 -1.7680 0.2228
S 0.8664 0.9594 -1.0483
C 0.8109 1.3907 0.6431
N 0.7167 0.5762 1.6714
N 0.7729 1.2521 2.8454
N 0.9233 2.5153 2.7571
S 0.9693 3.0060 1.1518
H -2.5087 -1.1479 -2.9636
H -0.7802 -2.2110 -0.6195
H 0.9937 -1.2970 1.0712

14
O/N=C(\NO)Sc1nnns1 conformer 3, 3.08 kcal/mol
O 0.9464 -0.5847 2.8089
N -0.2583 -0.2213 2.1776
C 0.0145 0.4534 1.1230
N 1.3018 0.8331 0.7606
O 1.4494 1.1045 -0.6160
S -1.3717 1.0841 0.2452
C -1.3071 0.0147 -1.1267
N -0.5494 -1.0528 -1.2024
N -0.7323 -1.6904 -2.3842
N -1.5770 -1.1757 -3.1851
S -2.2500 0.2280 -2.5265
H 0.6386 -1.1396 3.5287
H 1.9730 0.1210 1.0230
H 1.7221 2.0257 -0.6263

CC(=O)ONC(=O)NCCl

conformer  shape                                                                                        ΔE (kcal/mol)
1          C1-C2-O4-N5 179°; C2-O4-N5-C6 112°; O4-N5-C6-O7 -162°; N5-C6-N8-C9 165°; C6-N8-C9-Cl10 -87°  0.00
2          C1-C2-O4-N5 171°; C2-O4-N5-C6 -80°; O4-N5-C6-O7 -3°; N5-C6-N8-C9 -166°; C6-N8-C9-Cl10 89°    1.37
3          C1-C2-O4-N5 -3°; C2-O4-N5-C6 -119°; O4-N5-C6-O7 -161°; N5-C6-N8-C9 -176°; C6-N8-C9-Cl10 85°  2.70
4          C1-C2-O4-N5 176°; C2-O4-N5-C6 -85°; O4-N5-C6-O7 10°; N5-C6-N8-C9 2°; C6-N8-C9-Cl10 73°       3.19
5          C1-C2-O4-N5 178°; C2-O4-N5-C6 -93°; O4-N5-C6-O7 146°; N5-C6-N8-C9 -8°; C6-N8-C9-Cl10 104°    3.37

17
CC(=O)ONC(=O)NCCl conformer 1, 0.00 kcal/mol
C -1.3605 -2.6715 -0.5850
C -0.4975 -1.6248 -1.2133
O -0.4999 -1.2731 -2.3591
O 0.3606 -1.1060 -0.2854
N 1.2224 -0.1111 -0.8223
C 0.9650 1.1791 -0.3272
O 1.3845 2.1448 -0.9183
N 0.2761 1.2235 0.8546
C 0.2504 2.4329 1.5924
Cl 1.6591 2.6005 2.7071
H -0.7373 -3.4379 -0.1305
H -1.9692 -2.2241 0.1978
H -1.9961 -3.1068 -1.3470
H 1.1368 -0.1304 -1.8356
H 0.1385 0.3569 1.3448
H -0.6304 2.4788 2.2201
H 0.2976 3.2691 0.9067

17
CC(=O)ONC(=O)NCCl conformer 2, 1.37 kcal/mol
C 1.9235 -2.5804 0.7633
C 1.4530 -1.4082 -0.0307
O 2.0460 -0.3915 -0.2554
O 0.1925 -1.6462 -0.5140
N -0.3834 -0.5129 -1.1076
C -0.9085 0.3456 -0.1045
O -0.9046 0.0997 1.0730
N -1.4947 1.4488 -0.6709
C -1.8130 2.5709 0.1303
Cl -0.4540 3.7540 0.2508
H 2.9968 -2.5147 0.8989
H 1.6503 -3.5091 0.2701
H 1.4270 -2.5517 1.7316
H 0.3548 -0.0334 -1.6183
H -1.4163 1.5731 -1.6651
H -2.0229 2.2363 1.1381
H -2.6465 3.1195 -0.2896

17
CC(=O)ONC(=O)NCCl conformer 3, 2.70 kcal/mol
C 1.1360 -2.1223 -1.0734
C 0.5573 -0.9983 -1.8749
O 0.0178 -1.0923 -2.9341
O 0.6410 0.2830 -1.3456
N 1.2271 0.3381 -0.0598
C 0.3675 0.8490 0.9319
O 0.8302 1.2579 1.9700
N -0.9651 0.7266 0.6533
C -1.9024 1.3003 1.5520
Cl -2.1975 3.0474 1.2302
H 2.1894 -1.9500 -0.8693
H 0.6317 -2.2030 -0.1134
H 1.0031 -3.0315 -1.6483
H 2.0642 0.9030 -0.1193
H -1.2209 0.6482 -0.3174
H -2.8635 0.8111 1.4572
H -1.5158 1.2328 2.5608

17
CC(=O)ONC(=O)NCCl conformer 4, 3.19 kcal/mol
C -0.4396 2.8824 -1.6520
C -0.1474 1.9382 -0.5288
O 0.5409 2.1381 0.4239
O -0.7802 0.7426 -0.7806
N -0.4699 -0.2242 0.1869
C 0.7272 -0.8917 -0.1221
O 1.4873 -0.5592 -0.9938
N 0.9774 -1.9343 0.7448
C 0.1305 -2.3259 1.7971
Cl -1.3837 -3.1919 1.2457
H -1.4388 2.7269 -2.0473
H -0.3144 3.9000 -1.2992
H 0.2786 2.6890 -2.4472
H -1.2761 -0.8349 0.2446
H 1.6962 -2.5618 0.4301
H -0.2271 -1.4669 2.3520
H 0.6392 -3.0265 2.4459